Computed conformers of C#C[C@H]1CC[C@@H](Cl)C1 (gas phase, atoms numbered as in the SMILES, hydrogens last, ±0.1 kcal/mol):

{"conformer": "1", "shape": "differs in other angles", "relative_energy_kcal_per_mol": 0.00}
{"conformer": "2", "shape": "differs in other angles", "relative_energy_kcal_per_mol": 0.31}